**Reaction thermochemistry (calculated, gas phase, 298.15 K, ±0.7 kcal/mol)**

reaction: type; heat of reaction (kcal/mol); Gibbs energy of reaction (kcal/mol)
CC(C)(Cl)c1ccc2cc(-c3ccccc3)oc2c1 + hydrogen chloride (Cl) → CC(C)c1ccc2cc(-c3ccccc3)oc2c1 + chlorine (ClCl): reverse of the chlorination of a saturated carbon; 31.3; 29.9
CC(C)c1ccc2cc(-c3ccccc3[N+](=O)[O-])oc2c1 + water (O) → CC(C)c1ccc2cc(-c3ccccc3)oc2c1 + nitric acid (O[N+](=O)[O-]): reverse of the nitration of the aromatic ring with nitric acid; 24.4; 22.6
CC(C)c1ccc2cc(-c3ccccc3Cl)oc2c1 + hydrogen chloride (Cl) → CC(C)c1ccc2cc(-c3ccccc3)oc2c1 + chlorine (ClCl): reverse of the chlorination of the aromatic ring; 27.2; 26.3
CC(C)c1ccc2cc(-c3ccccc3)oc2c1[N+](=O)[O-] + water (O) → CC(C)c1ccc2cc(-c3ccccc3)oc2c1 + nitric acid (O[N+](=O)[O-]): reverse of the nitration of the aromatic ring with nitric acid; 24.4; 22.9
O=[N+]([O-])c1c[nH]cc1OC(F)(F)F + water (O) → FC(F)(F)Oc1cc[nH]c1 + nitric acid (O[N+](=O)[O-]): reverse of the nitration of the aromatic ring with nitric acid; 26.3; 24.7
O=[N+]([O-])c1cc(OC(F)(F)F)c[nH]1 + water (O) → FC(F)(F)Oc1cc[nH]c1 + nitric acid (O[N+](=O)[O-]): reverse of the nitration of the aromatic ring with nitric acid; 29.3; 27.6
FC(F)(F)Oc1c[nH]c(Cl)c1 + hydrogen chloride (Cl) → FC(F)(F)Oc1cc[nH]c1 + chlorine (ClCl): reverse of the chlorination of the aromatic ring; 26.3; 25.8
FC(F)(F)Oc1c[nH]cc1Cl + hydrogen chloride (Cl) → FC(F)(F)Oc1cc[nH]c1 + chlorine (ClCl): reverse of the chlorination of the aromatic ring; 26.1; 25.6
hydrogen cyanide (C#N) + COCCC(C)(O)OC → COCCC(O)(C#N)OC + methane (C): reverse of the exchange of groups with methane; -5.7; -5.3
COC(Cl)CC(O)(C#N)OC + hydrogen chloride (Cl) → COCCC(O)(C#N)OC + chlorine (ClCl): reverse of the chlorination of a saturated carbon; 32.7; 32.0
CCC(O)(C#N)OC + dimethyl ether (COC) → COCCC(O)(C#N)OC + methane (C): reverse of the exchange of groups with methane; -8.6; -6.3
COCC=C(C#N)OC + water (O) → COCCC(O)(C#N)OC: reverse of the loss of water; -16.7; -4.9